Computed bond lengths and angles (gas phase, atoms numbered as in the SMILES, hydrogens last)

C[C@](/C=N/O)(CCCO)[C@@]1(NN)Nc2ncccc2C[C@H](F)CO1:

| bond | length (Å) |
| --- | --- |
| C1-C2 | 1.531 |
| C2-C3 | 1.503 |
| C3=N4 | 1.273 |
| N4-O5 | 1.400 |
| C2-C6 | 1.534 |
| C6-C7 | 1.538 |
| C7-C8 | 1.518 |
| C8-O9 | 1.419 |
| C2-C10 | 1.576 |
| C10-N11 | 1.469 |
| N11-N12 | 1.410 |
| C10-N13 | 1.426 |
| N13-C14 | 1.390 |
| C14:N15 | 1.341 |
| N15:C16 | 1.329 |
| C16:C17 | 1.386 |
| C17:C18 | 1.386 |
| C18:C19 | 1.393 |
| C19-C20 | 1.504 |
| C20-C21 | 1.517 |
| C21-F22 | 1.393 |
| C21-C23 | 1.512 |
| C23-O24 | 1.414 |
| O24-C10 | 1.431 |
| C19:C14 | 1.411 |

| angle | value (degrees) |
| --- | --- |
| C1-C2-C3 | 108.3 |
| C1-C2-C6 | 109.6 |
| C1-C2-C10 | 108.7 |
| C3-C2-C6 | 112.6 |
| C3-C2-C10 | 107.0 |
| C6-C2-C10 | 110.6 |
| C2-C3-N4 | 121.4 |
| C3-N4-O5 | 111.2 |
| C2-C6-C7 | 114.9 |
| C6-C7-C8 | 111.8 |
| C7-C8-O9 | 112.2 |
| C2-C10-N11 | 109.2 |
| C2-C10-N13 | 107.1 |
| C2-C10-O24 | 106.5 |

C[C@](/C=N\O)(CCCO)[C@]1(NN)Nc2ncccc2C[C@H](F)CO1:

| bond | length (Å) |
| --- | --- |
| C1-C2 | 1.532 |
| C2-C3 | 1.522 |
| C3=N4 | 1.276 |
| N4-O5 | 1.417 |
| C2-C6 | 1.545 |
| C6-C7 | 1.524 |
| C7-C8 | 1.512 |
| C8-O9 | 1.422 |
| C2-C10 | 1.573 |
| C10-N11 | 1.457 |
| N11-N12 | 1.423 |
| C10-N13 | 1.436 |
| N13-C14 | 1.390 |
| C14:N15 | 1.343 |
| N15:C16 | 1.330 |
| C16:C17 | 1.384 |
| C17:C18 | 1.386 |
| C18:C19 | 1.394 |
| C19-C20 | 1.513 |
| C20-C21 | 1.515 |
| C21-F22 | 1.392 |
| C21-C23 | 1.521 |
| C23-O24 | 1.415 |
| O24-C10 | 1.427 |
| C19:C14 | 1.417 |

| angle | value (degrees) |
| --- | --- |
| C1-C2-C3 | 106.1 |
| C1-C2-C6 | 108.8 |
| C1-C2-C10 | 107.7 |
| C3-C2-C6 | 112.6 |
| C3-C2-C10 | 112.9 |
| C6-C2-C10 | 108.6 |
| C2-C3-N4 | 132.7 |
| C3-N4-O5 | 113.1 |
| C2-C6-C7 | 115.0 |
| C6-C7-C8 | 110.5 |
| C7-C8-O9 | 107.9 |
| C2-C10-N11 | 110.9 |
| C2-C10-N13 | 109.3 |
| C2-C10-O24 | 108.0 |

C[C@](/C=N\O)(CCCO)[C@@]1(NN)Nc2ncccc2C[C@H](F)CO1:

| bond | length (Å) |
| --- | --- |
| C1-C2 | 1.534 |
| C2-C3 | 1.520 |
| C3=N4 | 1.277 |
| N4-O5 | 1.402 |
| C2-C6 | 1.542 |
| C6-C7 | 1.525 |
| C7-C8 | 1.514 |
| C8-O9 | 1.423 |
| C2-C10 | 1.570 |
| C10-N11 | 1.464 |
| N11-N12 | 1.418 |
| C10-N13 | 1.429 |
| N13-C14 | 1.385 |
| C14:N15 | 1.343 |
| N15:C16 | 1.328 |
| C16:C17 | 1.386 |
| C17:C18 | 1.386 |
| C18:C19 | 1.394 |
| C19-C20 | 1.508 |
| C20-C21 | 1.517 |
| C21-F22 | 1.397 |
| C21-C23 | 1.515 |
| C23-O24 | 1.415 |
| O24-C10 | 1.432 |
| C19:C14 | 1.415 |

| angle | value (degrees) |
| --- | --- |
| C1-C2-C3 | 105.8 |
| C1-C2-C6 | 108.5 |
| C1-C2-C10 | 108.2 |
| C3-C2-C6 | 114.8 |
| C3-C2-C10 | 107.6 |
| C6-C2-C10 | 111.7 |
| C2-C3-N4 | 132.6 |
| C3-N4-O5 | 112.9 |
| C2-C6-C7 | 114.3 |
| C6-C7-C8 | 111.6 |
| C7-C8-O9 | 108.3 |
| C2-C10-N11 | 110.0 |
| C2-C10-N13 | 108.3 |
| C2-C10-O24 | 107.4 |

C[C@](/C=N\O)(CCO)c1snnc1C(=O)c1ccnnc1:

| bond | length (Å) |
| --- | --- |
| C1-C2 | 1.541 |
| C2-C3 | 1.517 |
| C3=N4 | 1.274 |
| N4-O5 | 1.406 |
| C2-C6 | 1.544 |
| C6-C7 | 1.516 |
| C7-O8 | 1.422 |
| C2-C9 | 1.511 |
| C9:S10 | 1.694 |
| S10:N11 | 1.679 |
| N11:N12 | 1.285 |
| N12:C13 | 1.367 |
| C13-C14 | 1.483 |
| C14=O15 | 1.216 |
| C14-C16 | 1.492 |
| C16:C17 | 1.379 |
| C17:C18 | 1.394 |
| C18:N19 | 1.329 |
| N19:N20 | 1.336 |
| N20:C21 | 1.327 |
| C13:C9 | 1.382 |
| C21:C16 | 1.400 |

| angle | value (degrees) |
| --- | --- |
| C1-C2-C3 | 107.5 |
| C1-C2-C6 | 107.3 |
| C1-C2-C9 | 106.9 |
| C3-C2-C6 | 108.3 |
| C3-C2-C9 | 114.6 |
| C6-C2-C9 | 112.0 |
| C2-C3-N4 | 131.4 |
| C3-N4-O5 | 112.8 |
| C2-C6-C7 | 117.2 |
| C6-C7-O8 | 105.5 |
| C2-C9-S10 | 122.7 |
| C2-C9-C13 | 131.1 |
| S10-C9-C13 | 106.1 |
| C9-S10-N11 | 94.2 |

C[C@](/C=N/O)(CF)N(N)[C@H]1O[C@@H](F)[C@@](N)(OC(F)(F)F)O1:

| bond | length (Å) |
| --- | --- |
| C1-C2 | 1.522 |
| C2-C3 | 1.509 |
| C3=N4 | 1.271 |
| N4-O5 | 1.399 |
| C2-C6 | 1.530 |
| C6-F7 | 1.385 |
| C2-N8 | 1.480 |
| N8-N9 | 1.424 |
| N8-C10 | 1.409 |
| C10-O11 | 1.423 |
| O11-C12 | 1.374 |
| C12-F13 | 1.369 |
| C12-C14 | 1.538 |
| C14-N15 | 1.418 |
| C14-O16 | 1.428 |
| O16-C17 | 1.350 |
| C17-F18 | 1.323 |
| C17-F19 | 1.329 |
| C17-F20 | 1.333 |
| C14-O21 | 1.385 |
| O21-C10 | 1.435 |

| angle | value (degrees) |
| --- | --- |
| C1-C2-C3 | 112.3 |
| C1-C2-C6 | 108.6 |
| C1-C2-N8 | 111.0 |
| C3-C2-C6 | 108.9 |
| C3-C2-N8 | 111.0 |
| C6-C2-N8 | 104.8 |
| C2-C3-N4 | 120.4 |
| C3-N4-O5 | 110.6 |
| C2-C6-F7 | 109.4 |
| C2-N8-N9 | 111.9 |
| C2-N8-C10 | 116.7 |
| N9-N8-C10 | 113.6 |
| N8-C10-O11 | 110.0 |
| N8-C10-O21 | 112.6 |

C[C@](/C=N\O)(CF)N(N)[C@H]1O[C@H](F)[C@](N)(OC(F)(F)F)O1:

| bond | length (Å) |
| --- | --- |
| C1-C2 | 1.529 |
| C2-C3 | 1.521 |
| C3=N4 | 1.275 |
| N4-O5 | 1.399 |
| C2-C6 | 1.532 |
| C6-F7 | 1.388 |
| C2-N8 | 1.477 |
| N8-N9 | 1.422 |
| N8-C10 | 1.409 |
| C10-O11 | 1.433 |
| O11-C12 | 1.371 |
| C12-F13 | 1.366 |
| C12-C14 | 1.547 |
| C14-N15 | 1.422 |
| C14-O16 | 1.437 |
| O16-C17 | 1.346 |
| C17-F18 | 1.323 |
| C17-F19 | 1.328 |
| C17-F20 | 1.340 |
| C14-O21 | 1.383 |
| O21-C10 | 1.424 |

| angle | value (degrees) |
| --- | --- |
| C1-C2-C3 | 115.3 |
| C1-C2-C6 | 108.6 |
| C1-C2-N8 | 114.1 |
| C3-C2-C6 | 104.9 |
| C3-C2-N8 | 107.7 |
| C6-C2-N8 | 105.5 |
| C2-C3-N4 | 132.0 |
| C3-N4-O5 | 113.5 |
| C2-C6-F7 | 108.5 |
| C2-N8-N9 | 111.9 |
| C2-N8-C10 | 117.0 |
| N9-N8-C10 | 113.7 |
| N8-C10-O11 | 112.6 |
| N8-C10-O21 | 108.6 |